# Computed bond strengths (gas phase, 298.15 K, some bonds left out, from a machine-learned potential, ±0.5 kcal/mol)

## CNC1CCC(C(=O)O)(S(=O)(=O)Nc2cncnc2)CC1

bond,radicals formed,bond dissociation enthalpy (kcal/mol)
C-H,CNC1CCC(C(=O)O)(S(=O)(=O)Nc2cn[c]nc2)CC1 + [H] (hydrogen atom),109.8
O-H,CNC1CCC(C([O])=O)(S(=O)(=O)Nc2cncnc2)CC1 + [H] (hydrogen atom),109.2
C-O,CNC1CCC([C]=O)(S(=O)(=O)Nc2cncnc2)CC1 + [OH] (hydroxyl radical),108.1
C-H,CNC1CCC(C(=O)O)(S(=O)(=O)Nc2[c]ncnc2)CC1 + [H] (hydrogen atom),106.7
C-N,CNC1CCC(C(=O)O)(S([NH])(=O)=O)CC1 + [c]1cncnc1,104.8
C-H,CNC1C[CH]C(C(=O)O)(S(=O)(=O)Nc2cncnc2)CC1 + [H] (hydrogen atom),99.1
C-H,CNC1[CH]CC(C(=O)O)(S(=O)(=O)Nc2cncnc2)CC1 + [H] (hydrogen atom),98.7
N-H,C[N]C1CCC(C(=O)O)(S(=O)(=O)Nc2cncnc2)CC1 + [H] (hydrogen atom),94.1
C-H,[CH2]NC1CCC(C(=O)O)(S(=O)(=O)Nc2cncnc2)CC1 + [H] (hydrogen atom),93.2
N-H,CNC1CCC(C(=O)O)(S(=O)(=O)[N]c2cncnc2)CC1 + [H] (hydrogen atom),93.0
C-H,CN[C]1CCC(C(=O)O)(S(=O)(=O)Nc2cncnc2)CC1 + [H] (hydrogen atom),92.2
C-C,CNC1CC[C](S(=O)(=O)Nc2cncnc2)CC1 + O=[C]O,84.2
C-N,[CH3] (methyl radical) + [NH]C1CCC(C(=O)O)(S(=O)(=O)Nc2cncnc2)CC1,82.7
C-N,C[NH] + O=C(O)C1(S(=O)(=O)Nc2cncnc2)CC[CH]CC1,82.2
C-S,CNC1CC[C](C(=O)O)CC1 + O=[S](=O)Nc1cncnc1,63.6
N-S,CNC1CCC(C(=O)O)([S](=O)=O)CC1 + [NH]c1cncnc1,60.9

## N#CCN=CC=CCO

bond,radicals formed,bond dissociation enthalpy (kcal/mol)
C-H,N#CCN=CC=[C]CO + [H] (hydrogen atom),109.2
C-H,N#CCN=C[C]=CCO + [H] (hydrogen atom),107.1
C-C,[CH]=NCC#N + [CH]=CCO,106.6
O-H,N#CCN=CC=CC[O] + [H] (hydrogen atom),106.1
C-C,[C]#N + [CH2]N=CC=CCO,100.0
C-H,N#CCN=[C]C=CCO + [H] (hydrogen atom),98.8
C-C,[CH]=CC=NCC#N + [CH2]O,98.8
C-H,N#C[CH]N=CC=CCO + [H] (hydrogen atom),79.2
C-O,[CH2]C=CC=NCC#N + [OH] (hydroxyl radical),75.2
C-H,N#CCN=CC=C[CH]O + [H] (hydrogen atom),66.8
C-N,[CH2]C#N + [N]=CC=CCO,66.6

## COC(Br)(CS(C)=O)OC

bond,radicals formed,bond dissociation enthalpy (kcal/mol)
C-H,[CH2]S(=O)CC(Br)(OC)OC + [H] (hydrogen atom),101.4
C-H,[CH2]OC(Br)(CS(C)=O)OC + [H] (hydrogen atom),99.4
C-O,C[O] (methoxy radical) + CO[C](Br)CS(C)=O,88.6
C-C,CO[C](Br)OC + [CH2]S(C)=O,85.0
C-Br,CO[C](CS(C)=O)OC + [Br] (bromine atom),67.3
C-S,COC(Br)(C[S]=O)OC + [CH3] (methyl radical),53.5

## c1ccc(CC2CCCC(C3CC3)N2)cc1

bond,radicals formed,bond dissociation enthalpy (kcal/mol)
C-H,[c]1ccc(CC2CCCC(C3CC3)N2)cc1 + [H] (hydrogen atom),112.8
C-H,[c]1ccccc1CC1CCCC(C2CC2)N1 + [H] (hydrogen atom),112.4
C-H,[c]1cccc(CC2CCCC(C3CC3)N2)c1 + [H] (hydrogen atom),112.4
C-H,[CH]1CC1C1CCCC(Cc2ccccc2)N1 + [H] (hydrogen atom),108.8
C-H,c1ccc(CC2CCCC([C]3CC3)N2)cc1 + [H] (hydrogen atom),107.6
C-C,[c]1ccccc1 (phenyl radical) + [CH2]C1CCCC(C2CC2)N1,104.8
C-H,[CH]1CCC(Cc2ccccc2)NC1C1CC1 + [H] (hydrogen atom),100.7
C-H,[CH]1CCC(C2CC2)NC1Cc1ccccc1 + [H] (hydrogen atom),100.7
C-H,[CH]1CC(Cc2ccccc2)NC(C2CC2)C1 + [H] (hydrogen atom),98.9
N-H,c1ccc(CC2CCCC(C3CC3)[N]2)cc1 + [H] (hydrogen atom),96.8
C-C,[CH]1CCCC(Cc2ccccc2)N1 + [CH]1CC1,93.4
C-H,[CH](c1ccccc1)C1CCCC(C2CC2)N1 + [H] (hydrogen atom),92.2
C-H,c1ccc(C[C]2CCCC(C3CC3)N2)cc1 + [H] (hydrogen atom),91.2
C-H,c1ccc(CC2CCC[C](C3CC3)N2)cc1 + [H] (hydrogen atom),91.0
C-C,[CH2]c1ccccc1 (benzyl radical) + [CH]1CCCC(C2CC2)N1,72.9

## C1=C(Cc2ccccc2)CC1

bond,radicals formed,bond dissociation enthalpy (kcal/mol)
C-H,[c]1ccc(CC2=CCC2)cc1 + [H] (hydrogen atom),112.8
C-H,[c]1ccccc1CC1=CCC1 + [H] (hydrogen atom),112.7
C-H,[c]1cccc(CC2=CCC2)c1 + [H] (hydrogen atom),112.5
C-H,[C]1=C(Cc2ccccc2)CC1 + [H] (hydrogen atom),111.9
C-C,[C]1=CCC1 + [CH2]c1ccccc1 (benzyl radical),92.1
C-H,[CH]1CC=C1Cc1ccccc1 + [H] (hydrogen atom),92.0
C-H,[CH]1C=C(Cc2ccccc2)C1 + [H] (hydrogen atom),91.5
C-C,[CH2]C1=CCC1 + [c]1ccccc1 (phenyl radical),88.2
C-H,[CH](C1=CCC1)c1ccccc1 + [H] (hydrogen atom),79.3

## C#CCC(N)=S

bond,radicals formed,bond dissociation enthalpy (kcal/mol)
C-H,[C]#CCC(N)=S + [H] (hydrogen atom),133.6
C-C,[C]#C + [CH2]C(N)=S,115.8
C-N,C#CC[C]=S + [NH2] (amino radical),102.0
N-H,C#CCC([NH])=S + [H] (hydrogen atom),97.3
C-H,C#C[CH]C(N)=S + [H] (hydrogen atom),81.9
C-C,C#C[CH2] + N[C]=S,74.2

## CC(=O)NCOC(=O)C(O)c1ccccc1

bond,radicals formed,bond dissociation enthalpy (kcal/mol)
C-H,CC(=O)NCOC(=O)C(O)c1[c]cccc1 + [H] (hydrogen atom),113.4
C-H,CC(=O)NCOC(=O)C(O)c1c[c]ccc1 + [H] (hydrogen atom),113.1
C-H,CC(=O)NCOC(=O)C(O)c1cc[c]cc1 + [H] (hydrogen atom),112.9
N-H,CC(=O)[N]COC(=O)C(O)c1ccccc1 + [H] (hydrogen atom),111.0
O-H,CC(=O)NCOC(=O)C([O])c1ccccc1 + [H] (hydrogen atom),110.4
C-O,CC(=O)NC[O] + O=[C]C(O)c1ccccc1,104.1
C-N,CC([NH])=O + [CH2]OC(=O)C(O)c1ccccc1,100.9
C-H,CC(=O)N[CH]OC(=O)C(O)c1ccccc1 + [H] (hydrogen atom),100.0
C-N,C[C]=O (acetyl radical) + [NH]COC(=O)C(O)c1ccccc1,100.0
C-H,[CH2]C(=O)NCOC(=O)C(O)c1ccccc1 + [H] (hydrogen atom),99.0
C-C,[CH3] (methyl radical) + O=[C]NCOC(=O)C(O)c1ccccc1,90.9
C-C,CC(=O)NCOC(=O)[CH]O + [c]1ccccc1 (phenyl radical),88.7
C-O,CC(=O)NCOC(=O)[CH]c1ccccc1 + [OH] (hydroxyl radical),80.7
C-C,CC(=O)NCO[C]=O + O[CH]c1ccccc1,79.9
C-H,CC(=O)NCOC(=O)[C](O)c1ccccc1 + [H] (hydrogen atom),77.2

## CC(=O)OC=CC1CC1P(C)C

bond,radicals formed,bond dissociation enthalpy (kcal/mol)
C-H,CC(=O)O[C]=CC1CC1P(C)C + [H] (hydrogen atom),114.0
C-C,[CH]=COC(C)=O + CP(C)C1[CH]C1,113.8
C-H,CC(=O)OC=[C]C1CC1P(C)C + [H] (hydrogen atom),110.1
C-H,CC(=O)OC=CC1[CH]C1P(C)C + [H] (hydrogen atom),109.0
C-O,CC([O])=O + [CH]=CC1CC1P(C)C,101.4
C-H,CC(=O)OC=CC1C[C]1P(C)C + [H] (hydrogen atom),101.2
C-H,[CH2]C(=O)OC=CC1CC1P(C)C + [H] (hydrogen atom),99.5
C-H,[CH2]P(C)C1CC1C=COC(C)=O + [H] (hydrogen atom),99.0
C-C,[CH3] (methyl radical) + CP(C)C1CC1C=CO[C]=O,96.6
C-H,CC(=O)OC=C[C]1CC1P(C)C + [H] (hydrogen atom),94.8
C-P,CC(=O)OC=CC1[CH]C1 + C[P]C,84.1
C-P,C[P]C1CC1C=COC(C)=O + [CH3] (methyl radical),75.9
C-O,C[C]=O (acetyl radical) + CP(C)C1CC1C=C[O],71.7